## Geometry of COC(=O)C(=O)/C=C\[C@@H](O)C#N, C7H7NO4, computed (isolated molecules, Å, at the energy minimum)

Rotational constants (GHz): 2.905, 0.390, 0.363

19
COC(=O)C(=O)/C=C\[C@@H](O)C#N C7H7NO4
H 1.351 -2.011 -4.003
H 0.029 1.186 2.916
C 1.814 -1.855 -3.037
C 0.045 -0.360 -0.159
O -1.074 -0.274 -0.625
H -2.539 -0.018 0.751
C 0.429 0.082 1.189
C -1.648 1.490 1.485
C -0.321 0.910 1.931
C -2.023 2.606 2.368
H 1.378 -0.274 1.561
H 2.668 -1.188 -3.116
O -2.691 0.543 1.522
H -1.537 1.898 0.476
C 1.180 -0.985 -0.983
O 0.796 -1.257 -2.218
O 2.273 -1.192 -0.520
N -2.265 3.497 3.062
H 2.134 -2.798 -2.601